# Enthalpies of homolysis (calculated, isolated molecules, 298.15 K, ±0.6 kcal/mol)

## c1ccc(Cc2ccccc2C2CC2)cc1

| bond | radicals formed | enthalpy of homolysis (kcal/mol) |
| --- | --- | --- |
| C-C | [c]1ccccc1 (phenyl radical) + [CH2]c1ccccc1C1CC1 | 91.4 |
| C-C | [CH2]c1ccccc1 (benzyl radical) + [c]1ccccc1C1CC1 | 90.3 |
| C-C | [c]1ccccc1Cc1ccccc1 + [CH]1CC1 | 112.8 |
| C-H | [c]1ccc(Cc2ccccc2C2CC2)cc1 + [H] (hydrogen atom) | 112.9 |
| C-H | [c]1cccc(Cc2ccccc2C2CC2)c1 + [H] (hydrogen atom) | 112.3 |
| C-H | [c]1ccccc1Cc1ccccc1C1CC1 + [H] (hydrogen atom) | 112.5 |
| C-H | [CH](c1ccccc1)c1ccccc1C1CC1 + [H] (hydrogen atom) | 84.4 |
| C-H | [c]1cccc(C2CC2)c1Cc1ccccc1 + [H] (hydrogen atom) | 112.3 |
| C-H | [c]1ccc(C2CC2)c(Cc2ccccc2)c1 + [H] (hydrogen atom) | 112.7 |
| C-H | [c]1ccc(Cc2ccccc2)c(C2CC2)c1 + [H] (hydrogen atom) | 112.6 |
| C-H | [c]1cccc(Cc2ccccc2)c1C1CC1 + [H] (hydrogen atom) | 111.9 |
| C-H | c1ccc(Cc2ccccc2[C]2CC2)cc1 + [H] (hydrogen atom) | 96.7 |
| C-H | [CH]1CC1c1ccccc1Cc1ccccc1 + [H] (hydrogen atom) | 108.5 |

## C#Cc1cc(C#N)ccc1C(C)(C)C

| bond | radicals formed | enthalpy of homolysis (kcal/mol) |
| --- | --- | --- |
| C-C | [C]#C + CC(C)(C)c1[c]cc(C#N)cc1 | 136.2 |
| C-C | C#Cc1c[c]ccc1C(C)(C)C + [C]#N | 134.0 |
| C-C | C#Cc1[c]ccc(C#N)c1 + C[C](C)C (tert-butyl radical) | 98.7 |
| C-C | C#Cc1cc(C#N)ccc1[C](C)C + [CH3] (methyl radical) | 75.3 |
| C-H | [C]#Cc1cc(C#N)ccc1C(C)(C)C + [H] (hydrogen atom) | 131.3 |
| C-H | C#Cc1[c]c(C#N)ccc1C(C)(C)C + [H] (hydrogen atom) | 115.2 |
| C-H | C#Cc1cc(C#N)[c]cc1C(C)(C)C + [H] (hydrogen atom) | 114.4 |
| C-H | C#Cc1cc(C#N)c[c]c1C(C)(C)C + [H] (hydrogen atom) | 111.3 |
| C-H | C#Cc1cc(C#N)ccc1C([CH2])(C)C + [H] (hydrogen atom) | 101.4 |

## C#Cc1cc(C(=O)O)ccc1CO

| bond | radicals formed | enthalpy of homolysis (kcal/mol) |
| --- | --- | --- |
| C-C | [C]#C + O=C(O)c1c[c]c(CO)cc1 | 140.5 |
| C-C | C#Cc1c[c]ccc1CO + O=[C]O | 106.9 |
| C-O | C#Cc1cc([C]=O)ccc1CO + [OH] (hydroxyl radical) | 109.8 |
| C-C | C#Cc1[c]ccc(C(=O)O)c1 + [CH2]O | 101.5 |
| C-O | C#Cc1cc(C(=O)O)ccc1[CH2] + [OH] (hydroxyl radical) | 80.3 |
| C-H | [C]#Cc1cc(C(=O)O)ccc1CO + [H] (hydrogen atom) | 130.7 |
| C-H | C#Cc1[c]c(C(=O)O)ccc1CO + [H] (hydrogen atom) | 115.1 |
| O-H | C#Cc1cc(C([O])=O)ccc1CO + [H] (hydrogen atom) | 109.9 |
| C-H | C#Cc1cc(C(=O)O)[c]cc1CO + [H] (hydrogen atom) | 114.1 |
| C-H | C#Cc1cc(C(=O)O)c[c]c1CO + [H] (hydrogen atom) | 113.4 |
| C-H | C#Cc1cc(C(=O)O)ccc1[CH]O + [H] (hydrogen atom) | 80.9 |
| O-H | C#Cc1cc(C(=O)O)ccc1C[O] + [H] (hydrogen atom) | 105.0 |